# Heats of reaction, calculated (isolated molecules, 298.15 K, from a machine-learned potential, ±0.8 kcal/mol)

reaction,ΔH (kcal/mol),Gibbs energy of reaction (kcal/mol),log10 K
CC(C)(C)C1CN(C=O)CCO1 + hydrogen peroxide (OO) ⇌ CC(C)(C)C1CN(C(=O)O)CCO1 + water (O),-82.2,-80.9,59.3
CC(C)(C)C1CN(C=O)CCO1 + methane (C) ⇌ ethane (CC) + CC(C)C1CN(C=O)CCO1,4.3,2.9,-2.1
CC(C)(C)C1CN(C=O)CCO1 + chlorine (ClCl) ⇌ CC(C)(C)C1OCCN(C=O)C1Cl + hydrogen chloride (Cl),-28.7,-27.8,20.4
CC(C)(C)C1CN(C=O)CCO1 + chlorine (ClCl) ⇌ CC(C)(CCl)C1CN(C=O)CCO1 + hydrogen chloride (Cl),-29.1,-28.3,20.7